**Enthalpies of isomers, computed (isolated molecules, 298.15 K)**

C9H17NO (±0.009 eV):

isomer: ΔH relative to the lowest isomer listed (eV)
CC(=O)[C@H]1CCC[C@@H](CN)C1: 0.000
CC(=O)[C@H]1CCC[C@H](CN)C1: 0.007

C6H12N2O3S (±0.01 eV):

CN(C)/C=N/C(=O)CS(C)(=O)=O: 0.000
CN(C)/C=N\C(=O)CS(C)(=O)=O: 0.164

C4H11ClN2O2S (±0.02 eV):

CN(C)CNS(=O)(=O)CCl: 0.015
CN(C)CS(=O)(=O)NCCl: 0.000

C5H9F3O (±0.018 eV):

C[C@H](CCO)C(F)(F)F: 0.133
C[C@H](CO)CC(F)(F)F: 0.144
CC[C@H](C)OC(F)(F)F: 0.000